## Enthalpies of homolysis (computed, gas phase, 298.15 K, ±2 kJ/mol)

### COc1ccc(OC)s1

| bond | radicals formed | enthalpy of homolysis (kJ/mol) |
| --- | --- | --- |
| C-H | COc1[c]cc(OC)s1 + [H] | 484.8 |
| C-O | C[O] + COc1cc[c]s1 | 425.7 |
| C-H | [CH2]Oc1ccc(OC)s1 + [H] | 410.2 |
| C-O | [CH3] + COc1ccc([O])s1 | 183.1 |

### COc1ccc(S)s1

| bond | radicals formed | enthalpy of homolysis (kJ/mol) |
| --- | --- | --- |
| C-H | COc1[c]cc(S)s1 + [H] | 485.4 |
| C-H | COc1c[c]c(S)s1 + [H] | 484.0 |
| C-O | C[O] + Sc1cc[c]s1 | 427.4 |
| C-H | [CH2]Oc1ccc(S)s1 + [H] | 411.4 |
| C-S | COc1cc[c]s1 + [SH] | 387.6 |
| S-H | COc1ccc([S])s1 + [H] | 298.6 |
| C-O | [CH3] + [O]c1ccc(S)s1 | 198.8 |

### COc1ccc(SC)s1

| bond | radicals formed | enthalpy of homolysis (kJ/mol) |
| --- | --- | --- |
| C-H | COc1[c]cc(SC)s1 + [H] | 484.8 |
| C-H | COc1c[c]c(SC)s1 + [H] | 483.2 |
| C-O | C[O] + CSc1cc[c]s1 | 426.1 |
| C-H | [CH2]Oc1ccc(SC)s1 + [H] | 411.4 |
| C-H | [CH2]Sc1ccc(OC)s1 + [H] | 396.6 |
| C-S | COc1cc[c]s1 + C[S] | 383.4 |
| C-S | COc1ccc([S])s1 + [CH3] | 245.3 |
| C-O | [CH3] + CSc1ccc([O])s1 | 192.6 |

### CSc1ccc(N)s1

| bond | radicals formed | enthalpy of homolysis (kJ/mol) |
| --- | --- | --- |
| C-H | CSc1c[c]c(N)s1 + [H] | 484.5 |
| C-H | CSc1[c]cc(N)s1 + [H] | 483.3 |
| C-N | CSc1cc[c]s1 + [NH2] | 436.7 |
| C-H | [CH2]Sc1ccc(N)s1 + [H] | 396.2 |
| C-S | C[S] + Nc1cc[c]s1 | 383.3 |
| N-H | CSc1ccc([NH])s1 + [H] | 333.3 |
| C-S | [CH3] + Nc1ccc([S])s1 | 239.4 |

### Cc1ccc(C(=O)O)s1

| bond | radicals formed | enthalpy of homolysis (kJ/mol) |
| --- | --- | --- |
| C-H | Cc1c[c]c(C(=O)O)s1 + [H] | 487.5 |
| C-H | Cc1[c]cc(C(=O)O)s1 + [H] | 484.1 |
| C-C | Cc1cc[c]s1 + O=[C]O | 468.0 |
| O-H | Cc1ccc(C([O])=O)s1 + [H] | 460.4 |
| C-C | [CH3] + O=C(O)c1cc[c]s1 | 453.9 |
| C-O | Cc1ccc([C]=O)s1 + [OH] | 450.9 |
| C-H | [CH2]c1ccc(C(=O)O)s1 + [H] | 361.5 |

### Cc1ccc(C=O)s1

| bond | radicals formed | enthalpy of homolysis (kJ/mol) |
| --- | --- | --- |
| C-H | Cc1c[c]c(C=O)s1 + [H] | 484.5 |
| C-H | Cc1[c]cc(C=O)s1 + [H] | 484.0 |
| C-C | [CH3] + O=Cc1cc[c]s1 | 454.1 |
| C-C | Cc1cc[c]s1 + [CH]=O | 439.5 |
| C-H | Cc1ccc([C]=O)s1 + [H] | 377.2 |
| C-H | [CH2]c1ccc(C=O)s1 + [H] | 360.0 |